Conformers (computed, gas phase, atoms numbered as in the SMILES, hydrogens last, from a machine-learned potential, ±0.4 kJ/mol)

**C=C(C)/C(CSC)=N\C**

conformer  shape                                                  energy above the lowest (kJ/mol)
1          C1-C2-C4-C5 84°; C2-C4-C5-S6 -82°; C4-C5-S6-C7 -71°    0.00
2          C1-C2-C4-C5 -114°; C2-C4-C5-S6 72°; C4-C5-S6-C7 66°    1.83
3          C1-C2-C4-C5 -109°; C2-C4-C5-S6 -88°; C4-C5-S6-C7 -70°  2.47
4          C1-C2-C4-C5 75°; C2-C4-C5-S6 65°; C4-C5-S6-C7 -91°     5.26
5          C1-C2-C4-C5 -124°; C2-C4-C5-S6 54°; C4-C5-S6-C7 176°   7.39

**C=C(C)/C(Cc1ccc(C)cc1)=N/C**

conformer  shape                                                 energy above the lowest (kJ/mol)
1          C1-C2-C4-C5 -4°; C2-C4-C5-C6 80°; C4-C5-C6-C7 -152°   0.00
2          C1-C2-C4-C5 -5°; C2-C4-C5-C6 80°; C4-C5-C6-C7 32°     0.11
3          C1-C2-C4-C5 -10°; C2-C4-C5-C6 101°; C4-C5-C6-C7 147°  1.00
4          C1-C2-C4-C5 -9°; C2-C4-C5-C6 106°; C4-C5-C6-C7 134°   1.39
5          C1-C2-C4-C5 11°; C2-C4-C5-C6 -106°; C4-C5-C6-C7 38°   1.79

**C=C(C)/C(Cc1ccc(Cl)cc1)=N/C**

conformer  shape                                                 energy above the lowest (kJ/mol)
1          C1-C2-C4-C5 -6°; C2-C4-C5-C6 81°; C4-C5-C6-C7 -153°   0.00
2          C1-C2-C4-C5 -10°; C2-C4-C5-C6 92°; C4-C5-C6-C7 175°   0.75
3          C1-C2-C4-C5 -9°; C2-C4-C5-C6 101°; C4-C5-C6-C7 146°   1.01
4          C1-C2-C4-C5 -10°; C2-C4-C5-C6 105°; C4-C5-C6-C7 140°  1.38

**C=C(C)/C(Cc1ccccc1)=N/C**

conformer  shape                                                 energy above the lowest (kJ/mol)
1          C1-C2-C4-C5 -6°; C2-C4-C5-C6 80°; C4-C5-C6-C7 29°     0.00
2          C1-C2-C4-C5 -7°; C2-C4-C5-C6 85°; C4-C5-C6-C7 -165°   0.17
3          C1-C2-C4-C5 -10°; C2-C4-C5-C6 105°; C4-C5-C6-C7 -40°  1.24

**C=C(C)C/C(=N/C)C(F)F**

conformer  shape                                                 energy above the lowest (kJ/mol)
1          C1-C2-C4-C5 107°; C2-C4-C5-N6 96°; C4-C5-C8-F9 -122°  0.00
2          C1-C2-C4-C5 119°; C2-C4-C5-N6 110°; C4-C5-C8-F9 -25°  0.01
3          C1-C2-C4-C5 -16°; C2-C4-C5-N6 106°; C4-C5-C8-F9 113°  1.61
4          C1-C2-C4-C5 108°; C2-C4-C5-N6 2°; C4-C5-C8-F9 96°     3.06

**C=C(C)C/C(=N\C)C(F)F**

conformer  shape                                                  energy above the lowest (kJ/mol)
1          C1-C2-C4-C5 -2°; C2-C4-C5-N6 76°; C4-C5-C8-F9 -62°     0.00
2          C1-C2-C4-C5 -127°; C2-C4-C5-N6 66°; C4-C5-C8-F9 -60°   1.04
3          C1-C2-C4-C5 81°; C2-C4-C5-N6 -113°; C4-C5-C8-F9 46°    12.59
4          C1-C2-C4-C5 110°; C2-C4-C5-N6 111°; C4-C5-C8-F9 -167°  15.41